**Geometry, computed (gas phase, Å, at the energy minimum)**

30
C9H19NO
H 0.2408 2.9461 3.4563
C 0.9893 -0.9626 -2.4692
H -0.3725 -3.0943 -1.3278
H -1.5005 -0.1142 -3.1924
C -1.5035 -0.9764 -2.5230
C -0.3065 -2.1940 -0.7157
H 1.8886 -1.0015 -1.8535
H 1.0411 -0.0680 -3.0929
C 0.8759 0.5712 0.1489
C -0.3065 0.3316 -0.7897
C 0.2412 1.3298 1.3096
H -1.8946 1.2609 1.8292
H 1.6817 1.1185 -0.3366
N 0.3105 1.9585 3.6670
H 1.1497 0.2255 2.8896
O -1.4792 0.3684 0.0355
H -2.4178 -0.9468 -1.9327
H 2.0404 1.6708 2.4214
H 1.2803 -0.3749 0.5152
H -1.1735 -2.1642 -0.0568
H -1.5119 -1.8798 -3.1345
C -0.2755 -0.9604 -1.6142
H 0.8147 1.8863 4.5400
H -1.0344 -0.2832 1.9569
C -1.1160 0.6485 1.3834
H 0.5925 -2.2797 -0.1051
H -0.3801 1.1679 -1.4964
H 0.0935 2.3753 1.0191
C 1.0342 1.2716 2.5974
H 0.9978 -1.8307 -3.1293

Structure: CC(C)(C)[C@@H]1C[C@H](CN)CO1

17
C4H9ClO2Si
H -1.2432 -1.0982 2.9495
Si 1.2790 1.8728 -2.4120
H -2.0688 -0.1474 0.7749
O 0.9521 -0.4814 1.3947
H 2.5853 2.5075 -2.6700
C -1.4211 -1.7316 2.0875
C 1.3999 0.9618 -0.7708
Cl -3.0546 -2.4268 2.2670
O 0.1166 0.3488 -0.5203
H 0.9659 0.9177 -3.4891
H 2.1712 0.1908 -0.7899
H 1.6459 1.6339 0.0522
C -1.3330 -0.9510 0.7954
C 0.0381 -0.3545 0.6220
H -1.5467 -1.5905 -0.0607
H -0.7157 -2.5549 2.1056
H 0.2288 2.9029 -2.3361

Structure: O=C(CCCl)OC[SiH3]

17
C5H7NO4
C 2.1162 1.3872 1.7073
C 1.7794 1.1369 0.2704
C -1.6367 -1.0400 -0.0778
H 1.3288 1.9801 2.1683
C -0.9966 -0.6678 -1.1774
O -3.2553 -2.1758 -1.2787
H -1.3632 -0.8186 0.9379
H -1.3965 -0.9671 -2.1371
H 0.0916 1.0753 -1.7293
O 0.6328 0.4256 0.1584
H 3.0609 1.9146 1.7671
H 1.0487 -0.3931 -1.6947
N -2.8528 -1.8352 -0.1766
O -3.3944 -2.1083 0.8871
O 2.4138 1.5014 -0.6824
H 2.1762 0.4419 2.2419
C 0.2472 0.1429 -1.1845

Structure: CC(=O)OC/C=C/[N+](=O)[O-]

35
C14H13N3O2S3
H -0.0878 -4.6769 -2.2561
S -2.3355 -1.9610 -1.0813
H 2.2833 2.1374 2.3079
S 3.7280 0.7281 0.2399
C 2.0817 1.3472 0.3295
N -1.2450 -3.1321 -1.4510
C -0.2998 -2.1289 0.4245
N -1.7677 -0.2879 1.0787
H -3.9059 1.9011 1.3704
C -1.4431 -1.3929 0.2788
C 1.1657 1.2499 -0.7058
O 0.7569 -4.8818 -1.8271
C -2.8467 1.6520 1.3604
H -1.4442 0.6226 -1.9943
C -0.1258 1.7556 -0.6280
H 2.8853 -1.4920 0.7111
H 4.3794 -1.4853 -0.2374
O 1.8592 -4.0608 -0.0724
S 1.0200 0.5724 -2.3316
C -2.0527 2.7660 0.6450
H 0.4425 -1.9724 1.1891
H -2.4942 2.9413 -0.3366
N -2.6759 0.4222 0.5949
C 1.6138 2.0259 1.4657
C -0.6357 1.3501 -1.9864
H 2.8386 -1.1379 -1.0333
C 0.8972 -4.0512 -0.7900
H -2.4722 1.5138 2.3752
H -2.1654 3.6794 1.2289
H 0.0076 3.0184 2.4654
C -0.6055 2.3930 0.5024
C 3.4064 -1.0160 -0.1142
C 0.3167 2.5308 1.5493
H -0.8446 2.1681 -2.6719
C -0.2349 -3.0981 -0.5999

Structure: CSc1ccc(CC/N=N/c2cc(C(=O)O)ns2)c2c1SC2

25
C10H9F3O3
C -1.0753 0.8783 2.8860
H 3.0866 0.5607 0.2844
C -2.6019 2.2860 1.8276
C 1.0781 -0.1261 0.0805
H 2.1682 -1.5598 -3.3347
O 1.4692 1.0450 2.1141
H -0.2872 0.8937 3.6300
C 0.5584 -1.3137 -1.9385
H -3.4447 1.7632 2.2870
C 2.7871 -0.4855 -1.5789
H -2.4222 1.8753 0.8340
F -0.2685 -1.7768 -4.0895
F -1.6790 -1.8319 -2.4610
C 2.3927 0.0307 -0.3515
O -0.5965 0.2374 1.6939
H 3.8054 -0.3614 -1.9164
C 1.8708 -1.1596 -2.3761
H -2.8325 3.3426 1.7460
O -1.4455 2.1816 2.6431
C -0.4093 -2.0781 -2.7932
F -0.2239 -3.4014 -2.6829
H -1.9231 0.2636 3.1908
H -0.8642 -0.9191 -0.3786
C 0.7030 0.4570 1.3976
C 0.1541 -0.8018 -0.7139

Structure: COCOC(=O)c1cccc(C(F)(F)F)c1

25
C7H15NO2
H -0.8985 -2.7535 2.1228
H 2.2851 0.4087 2.0904
C 1.5119 0.5093 0.0588
H 1.9060 0.7446 -0.9324
H 0.9022 -1.3952 2.0417
C -1.3595 0.1510 -0.9669
H -3.2292 1.7991 -1.7556
H -2.0242 3.0266 -2.2387
C 0.1146 -1.1730 1.3225
H -1.6487 -2.0637 0.8625
O -2.2754 -0.0029 -0.1929
C -0.2408 -0.8290 -1.1751
H 3.3532 -0.2875 0.8741
C -2.2541 2.2286 -1.5425
C 0.7681 -0.8223 -0.0146
O -1.2271 1.2487 -1.7284
H 0.8004 1.3054 0.2989
H 3.2000 1.4613 1.0220
N -0.7417 -2.3518 1.2091
C 2.6501 0.5227 1.0709
H -2.2452 2.5958 -0.5194
H 0.2730 -0.5963 -2.1054
H 1.4870 -1.6137 -0.2460
H -0.6838 -1.8201 -1.2505
H -0.4236 -0.2929 1.6949

Structure: CC[C@@H](CN)CC(=O)OC